**Conformers of O=[N+]([O-])c1nncnc1/C=N\O (calculated, isolated molecules, atoms numbered as in the SMILES, hydrogens last, machine-learned potential, ±0.4 kJ/mol)**

| conformer | shape | relative energy (kJ/mol) |
| --- | --- | --- |
| 1 | O1-N2-C4-N5 -133°; N8-C9-C10-N11 -134°; C10-N11-O12-H15 -178° | 0.00 |
| 2 | O1-N2-C4-N5 135°; N8-C9-C10-N11 -43°; C10-N11-O12-H15 -177° | 14.79 |